# Reaction energies, computed (gas phase, 298.15 K, ±1.1 kcal/mol)

reaction: heat of reaction (kcal/mol)
- O=[N+]([O-])C1CC(NS(=O)(=O)c2ncncc2F)CC(Cl)S1 + Cl (hydrogen chloride) -> O=[N+]([O-])C1CC(NS(=O)(=O)c2ncncc2F)CCS1 + ClCl (chlorine): 26.2